Calculated enthalpies of homolysis of O=CCOC(=O)c1cccc(C=O)c1 (gas phase, 298.15 K, ±2 kJ/mol)

bond  radicals formed                                     enthalpy of homolysis (kJ/mol)
C-H   O=CCOC(=O)c1[c]c(C=O)ccc1 + hydrogen atom ([H])     479
C-H   O=CCOC(=O)c1[c]ccc(C=O)c1 + hydrogen atom ([H])     477
C-H   O=CCOC(=O)c1cc[c]c(C=O)c1 + hydrogen atom ([H])     476
C-H   O=CCOC(=O)c1c[c]cc(C=O)c1 + hydrogen atom ([H])     474
C-C   O=[C]OCC=O + O=Cc1c[c]ccc1                          456
C-O   [O]CC=O + O=[C]c1cccc(C=O)c1                        421
C-C   O=CCOC(=O)c1c[c]ccc1 + formyl radical ([CH]=O)      414
C-H   O=[C]c1cccc(C(=O)OCC=O)c1 + hydrogen atom ([H])     382
C-H   O=[C]COC(=O)c1cccc(C=O)c1 + hydrogen atom ([H])     375
C-H   O=C[CH]OC(=O)c1cccc(C=O)c1 + hydrogen atom ([H])    370
C-C   formyl radical ([CH]=O) + [CH2]OC(=O)c1cccc(C=O)c1  337
C-O   [CH2]C=O + [O]C(=O)c1cccc(C=O)c1                    337